Electron affinities of radicals (computed, gas phase, 298.15 K, machine-learned potential, ±0.5 kcal/mol):

| radical | anion | electron affinity (kcal/mol) |
| --- | --- | --- |
| [NH]S(=O)(=O)C1COCN1 | [NH-]S(=O)(=O)C1COCN1 | 81.8 |
| NS(=O)(=O)[C]1COCN1 | NS(=O)(=O)[C-]1COCN1 | 42.0 |
| [NH]S(=O)(=O)C1CSCN1 | [NH-]S(=O)(=O)C1CSCN1 | 84.8 |
| NS(=O)(=O)[C]1CSCN1 | NS(=O)(=O)[C-]1CSCN1 | 42.5 |
| NS(=O)(=O)C1CSC[N]1 | NS(=O)(=O)C1CSC[N-]1 | 55.5 |
| [NH]S(=O)(=O)C1NCCS1 | [NH-]S(=O)(=O)C1NCCS1 | 82.9 |
| NS(=O)(=O)[C]1NCCS1 | NS(=O)(=O)[C-]1NCCS1 | 37.9 |
| NS(=O)(=O)C1[N]CCS1 | NS(=O)(=O)C1[N-]CCS1 | 54.3 |